# Effects of one substituent (calculated, isolated molecules, 298.15 K, ±2 kJ/mol)

## Bond dissociation enthalpy

substituent	molecule	product	bond dissociation enthalpy (kJ/mol)
aminomethyl	COC(=O)N1CCC(CN)CC1=O	COC(=O)N1C[CH]C(CN)CC1=O + [H]	417
cyclopropyl	COC(=O)N1CCC(C2CC2)CC1=O	COC(=O)N1C[CH]C(C2CC2)CC1=O + [H]	416
formyl	COC(=O)N1CCC(C=O)CC1=O	COC(=O)N1C[CH]C(C=O)CC1=O + [H]	414
dimethylamino	COC(=O)N1CCC(N(C)C)CC1=O	COC(=O)N1C[CH]C(N(C)C)CC1=O + [H]	414
trifluoromethyl	COC(=O)N1CCC(C(F)(F)F)CC1=O	COC(=O)N1C[CH]C(C(F)(F)F)CC1=O + [H]	418

substituent	molecule	product	bond dissociation enthalpy (kJ/mol)
acetyl	CC(=O)CNC(=O)c1cccc(N(C)C)c1	[CH2]C(C)=O + CN(C)c1cccc(C([NH])=O)c1	378
carboxy	CN(C)c1cccc(C(=O)NCC(=O)O)c1	CN(C)c1cccc(C([NH])=O)c1 + [CH2]C(=O)O	380
aminomethyl	CN(C)c1cccc(C(=O)NCCN)c1	CN(C)c1cccc(C([NH])=O)c1 + [CH2]CN	400
mercapto	CN(C)c1cccc(C(=O)NCS)c1	CN(C)c1cccc(C([NH])=O)c1 + [CH2]S	374
methoxy	COCNC(=O)c1cccc(N(C)C)c1	[CH2]OC + CN(C)c1cccc(C([NH])=O)c1	396

## Deprotonation enthalpy

substituent	molecule	product	deprotonation enthalpy (kJ/mol)
amino	COc1ccc(C(O)(CN)OC)cc1	COc1ccc(C([O-])(CN)OC)cc1	1493
H	COc1ccc(C(C)(O)OC)cc1	COc1ccc(C(C)([O-])OC)cc1	1502
allyl	C=CCCC(O)(OC)c1ccc(OC)cc1	C=CCCC([O-])(OC)c1ccc(OC)cc1	1489
cyano	COc1ccc(C(O)(CC#N)OC)cc1	COc1ccc(C([O-])(CC#N)OC)cc1	1452
methoxymethyl	COCCC(O)(OC)c1ccc(OC)cc1	COCCC([O-])(OC)c1ccc(OC)cc1	1501